Computed conformers (isolated molecules, atoms numbered as in the SMILES, hydrogens last, ±0.1 kcal/mol):

**CC(=O)C/C(=N/O)[N+](=O)[O-]**

conformer: shape, relative energy (kcal/mol)
1: C1-C2-C4-C5 -170°; C2-C4-C5-N6 -113°; C5-N6-O7-H16 -3°; C4-C5-N8-O9 8°; hydrogen bond O7-H···O10 1.70 Å, 0.00
2: C1-C2-C4-C5 44°; C2-C4-C5-N6 -104°; C5-N6-O7-H16 179°; C4-C5-N8-O9 -79°, 2.47
3: C1-C2-C4-C5 -170°; C2-C4-C5-N6 -127°; C5-N6-O7-H16 178°; C4-C5-N8-O9 -138°, 2.74

**CC(=O)C/C(=N\O)[N+](=O)[O-]**

1: C1-C2-C4-C5 -160°; C2-C4-C5-N6 -110°; C5-N6-O7-H16 179°; C4-C5-N8-O9 -175°, 0.00
2: C1-C2-C4-C5 -29°; C2-C4-C5-N6 -72°; C5-N6-O7-H16 -179°; C4-C5-N8-O9 158°, 0.99

**Cc1ccc([C@H](O)/C=C/C(=O)CC#N)cc1**

1: C4-C5-C6-O7 -124°; C5-C6-O7-H23 50°; C5-C6-C8-C9 123°; C8-C9-C10-O11 5°; C9-C10-C12-C13 46°, 0.00
2: C4-C5-C6-O7 44°; C5-C6-O7-H23 54°; C5-C6-C8-C9 -12°; C8-C9-C10-O11 -174°; C9-C10-C12-C13 62°, 0.44
3: C4-C5-C6-O7 28°; C5-C6-O7-H23 -172°; C5-C6-C8-C9 -114°; C8-C9-C10-O11 -174°; C9-C10-C12-C13 61°, 0.59
4: C4-C5-C6-O7 54°; C5-C6-O7-H23 48°; C5-C6-C8-C9 120°; C8-C9-C10-O11 180°; C9-C10-C12-C13 -179°, 0.69
5: C4-C5-C6-O7 -127°; C5-C6-O7-H23 48°; C5-C6-C8-C9 120°; C8-C9-C10-O11 -179°; C9-C10-C12-C13 -179°, 0.71

**Cc1ccc([C@H](O)/C=C\C(=O)CC#N)cc1**

1: C4-C5-C6-O7 -140°; C5-C6-O7-H23 54°; C5-C6-C8-C9 -96°; C8-C9-C10-O11 12°; C9-C10-C12-C13 -44°, 0.00
2: C4-C5-C6-O7 -142°; C5-C6-O7-H23 54°; C5-C6-C8-C9 -95°; C8-C9-C10-O11 10°; C9-C10-C12-C13 -44°, 0.02
3: C4-C5-C6-O7 12°; C5-C6-O7-H23 166°; C5-C6-C8-C9 -165°; C8-C9-C10-O11 -18°; C9-C10-C12-C13 -34°; hydrogen bond O7-H···O11 2.02 Å, 0.04
4: C4-C5-C6-O7 15°; C5-C6-O7-H23 166°; C5-C6-C8-C9 -164°; C8-C9-C10-O11 -19°; C9-C10-C12-C13 -34°; hydrogen bond O7-H···O11 2.03 Å, 0.05
5: C4-C5-C6-O7 -141°; C5-C6-O7-H23 56°; C5-C6-C8-C9 -96°; C8-C9-C10-O11 13°; C9-C10-C12-C13 179°, 0.52

**NCC[SiH2]B(O)O**

1: H8-N1-C2-C3 175°; N1-C2-C3-Si4 -70°; C2-C3-Si4-B5 63°; C3-Si4-B5-O6 153°; Si4-B5-O6-H16 -3°; hydrogen bond O7-H···N1 1.84 Å, 0.00
2: H8-N1-C2-C3 -60°; N1-C2-C3-Si4 65°; C2-C3-Si4-B5 178°; C3-Si4-B5-O6 -27°; Si4-B5-O6-H16 1°, 8.32
3: H8-N1-C2-C3 63°; N1-C2-C3-Si4 -179°; C2-C3-Si4-B5 66°; C3-Si4-B5-O6 -173°; Si4-B5-O6-H16 -179°, 8.66
4: H8-N1-C2-C3 -63°; N1-C2-C3-Si4 -179°; C2-C3-Si4-B5 62°; C3-Si4-B5-O6 177°; Si4-B5-O6-H16 180°, 8.70
5: H8-N1-C2-C3 -49°; N1-C2-C3-Si4 -57°; C2-C3-Si4-B5 69°; C3-Si4-B5-O6 -117°; Si4-B5-O6-H16 179°, 9.05

**NCc1cn[nH]c1/C=N\[C@H]1CCc2nonc2C1**

1: H19-N1-C2-C3 -179°; N1-C2-C3-C4 120°; N6-C7-C8-N9 25°; C8-N9-C10-C11 144°, 0.00
2: H19-N1-C2-C3 -174°; N1-C2-C3-C4 81°; N6-C7-C8-N9 -131°; C8-N9-C10-C11 116°, 0.19
3: H19-N1-C2-C3 -56°; N1-C2-C3-C4 -78°; N6-C7-C8-N9 -23°; C8-N9-C10-C11 99°, 1.26